Computed vibrations (gas phase, harmonic):

**C#C[C@@H](O)[C@@H](CC[C@@H]1CC[C@H](/N=C\C2CCCC2)C1)c1nnns1, C18H26N4OS**

Frequencies (harmonic, cm-1): 10, 30, 34, 40, 48, 56, 58, 61, 71, 104, 112, 134, 143, 153, 164, 198, 223, 231, 244, 252, 272, 304, 310, 345, 358, 372, 397, 433, 507, 543, 545, 560, 575, 616, 626, 650, 653, 658, 672, 686, 686, 722, 740, 771, 785, 797, 831, 838, 852, 872, 900, 902, 903, 916, 927, 929, 937, 958, 970, 982, 1003, 1014, 1021, 1030, 1036, 1042, 1044, 1065, 1074, 1079, 1104, 1107, 1113, 1134, 1166, 1187, 1200, 1205, 1215, 1217, 1236, 1244, 1251, 1260, 1269, 1274, 1283, 1294, 1309, 1311, 1317, 1320, 1328, 1337, 1348, 1351, 1353, 1355, 1356, 1361, 1364, 1379, 1387, 1403, 1412, 1429, 1477, 1480, 1488, 1491, 1500, 1500, 1505, 1505, 1510, 1526, 1699, 2175, 3025, 3026, 3027, 3035, 3036, 3038, 3042, 3048, 3053, 3055, 3060, 3067, 3071, 3074, 3079, 3083, 3090, 3093, 3098, 3099, 3100, 3108, 3112, 3120, 3459, 3842
Zero-point energy: 1113 kJ/mol
Entropy at 298.15 K (vibrations below 60 cm^-1 counted as 60): 693.1 J/(mol K)
Rotational constants (GHz): 0.333, 0.156, 0.119

**CN(c1cncnc1)[C@@]1(O)CNc2cc[nH]c2[C@@H]1F, C12H14FN5O**

Frequencies (harmonic, cm-1): 29, 45, 62, 80, 126, 151, 164, 202, 216, 266, 299, 304, 314, 332, 343, 380, 386, 401, 416, 417, 451, 512, 542, 590, 610, 621, 628, 638, 670, 691, 728, 747, 749, 801, 832, 846, 874, 922, 939, 952, 969, 1000, 1016, 1058, 1067, 1071, 1092, 1099, 1110, 1134, 1140, 1151, 1191, 1195, 1204, 1217, 1232, 1265, 1269, 1308, 1322, 1334, 1357, 1363, 1370, 1412, 1444, 1457, 1460, 1468, 1488, 1499, 1500, 1504, 1519, 1567, 1599, 1630, 1652, 2992, 3029, 3106, 3116, 3120, 3146, 3178, 3189, 3192, 3252, 3274, 3584, 3690, 3803
Zero-point energy: 692 kJ/mol
Entropy at 298.15 K (vibrations below 60 cm^-1 counted as 60): 528.4 J/(mol K)
Rotational constants (GHz): 0.701, 0.297, 0.245

**O[C@@H](/C=C\S)c1cccs1, C7H8OS2**

Frequencies (harmonic, cm-1): 23, 40, 111, 151, 168, 194, 259, 311, 354, 428, 458, 530, 553, 601, 659, 678, 713, 744, 756, 780, 846, 874, 916, 948, 969, 1041, 1060, 1079, 1099, 1184, 1200, 1246, 1284, 1335, 1342, 1402, 1417, 1480, 1576, 1667, 2711, 3007, 3178, 3205, 3207, 3225, 3255, 3831
Zero-point energy: 347 kJ/mol
Entropy at 298.15 K (vibrations below 60 cm^-1 counted as 60): 426.2 J/(mol K)
Rotational constants (GHz): 1.570, 0.671, 0.544

**NCC(=O)NCCO, C4H10N2O2**

Frequencies (harmonic, cm-1): 35, 94, 117, 186, 191, 216, 299, 371, 481, 519, 590, 637, 656, 676, 802, 864, 914, 961, 986, 1090, 1106, 1124, 1146, 1182, 1262, 1280, 1319, 1335, 1382, 1395, 1404, 1479, 1483, 1495, 1512, 1583, 1669, 1728, 2993, 3050, 3056, 3080, 3108, 3113, 3530, 3592, 3616, 3643
Zero-point energy: 409 kJ/mol
Entropy at 298.15 K (vibrations below 60 cm^-1 counted as 60): 389.4 J/(mol K)
Rotational constants (GHz): 4.178, 1.171, 0.991

**OB(O)[C@@H]1CNCC[C@@H]1Cc1ccc2ccccc2c1, C16H20BNO2**

Frequencies (harmonic, cm-1): 17, 30, 35, 58, 91, 107, 139, 163, 183, 207, 266, 280, 310, 338, 371, 390, 402, 410, 448, 477, 482, 499, 517, 523, 533, 549, 593, 604, 631, 653, 668, 743, 761, 780, 783, 785, 812, 820, 836, 866, 880, 896, 904, 916, 952, 967, 970, 981, 986, 996, 1005, 1009, 1033, 1038, 1038, 1075, 1112, 1134, 1146, 1159, 1161, 1170, 1179, 1196, 1207, 1229, 1242, 1264, 1278, 1289, 1304, 1317, 1351, 1359, 1366, 1379, 1384, 1392, 1396, 1398, 1408, 1421, 1426, 1473, 1481, 1486, 1494, 1504, 1507, 1507, 1550, 1622, 1647, 1682, 2976, 3004, 3019, 3027, 3032, 3046, 3052, 3074, 3084, 3090, 3156, 3165, 3172, 3176, 3184, 3192, 3205, 3495, 3848, 3886
Zero-point energy: 893 kJ/mol
Entropy at 298.15 K (vibrations below 60 cm^-1 counted as 60): 555.8 J/(mol K)
Rotational constants (GHz): 0.727, 0.167, 0.147

**OB(O)[C@@H]1CNCC[C@H]1Cc1ccc2ccccc2c1, C16H20BNO2**

Frequencies (harmonic, cm-1): 30, 36, 55, 71, 95, 129, 150, 153, 190, 204, 238, 277, 293, 331, 345, 398, 410, 412, 449, 467, 473, 481, 489, 521, 525, 556, 575, 589, 630, 664, 668, 738, 759, 774, 782, 783, 796, 831, 858, 869, 877, 898, 901, 916, 959, 969, 977, 983, 992, 997, 1011, 1013, 1020, 1039, 1047, 1089, 1113, 1123, 1145, 1154, 1160, 1170, 1176, 1197, 1200, 1226, 1237, 1272, 1277, 1290, 1300, 1318, 1348, 1361, 1366, 1367, 1384, 1392, 1394, 1397, 1400, 1423, 1427, 1474, 1477, 1485, 1490, 1498, 1499, 1507, 1549, 1622, 1646, 1682, 2956, 2999, 3005, 3014, 3019, 3022, 3057, 3071, 3084, 3086, 3159, 3166, 3173, 3176, 3182, 3192, 3205, 3502, 3836, 3883
Zero-point energy: 892 kJ/mol
Entropy at 298.15 K (vibrations below 60 cm^-1 counted as 60): 552.6 J/(mol K)
Rotational constants (GHz): 0.810, 0.204, 0.186